**Electron affinities of radicals (calculated, isolated molecules, 298.15 K, ±0.4 kcal/mol)**

radical,anion,electron affinity (kcal/mol)
Cc1cccnc1[NH],Cc1cccnc1[NH-],45.9
C=C([O])CC#CC,C=C([O-])CC#CC,44.5
CC(C)C1CCN([O])C1,CC(C)C1CCN([O-])C1,11.3
O=C([CH]O)C(O)O,O=C([CH-]O)C(O)O,47.8
[O]CC(=O)C(O)O,O=C(C[O-])C(O)O,73.5
O=C(CO)[C](O)O,O=C(CO)[C-](O)O,33.7